Calculated reaction thermochemistry (gas phase, 298.15 K, ±3 kJ/mol)

{"reaction": "CC(=O)C1CC(=O)N(N)C1 + O (water) = CC(O)(O)C1CC(=O)N(N)C1", "heat_of_reaction_kj_per_mol": -27}
{"reaction": "CC(=O)C1CC(=O)N(N)C1 + C#N (hydrogen cyanide) = CC(O)(C#N)C1CC(=O)N(N)C1", "heat_of_reaction_kj_per_mol": -48}